Computed vibrations of CN(/C=C\S(C)(=O)=O)CC(N)=O, C6H12N2O3S (isolated molecules, harmonic):

Frequencies (harmonic, cm-1): 47, 72, 78, 91, 151, 170, 221, 244, 254, 266, 308, 323, 350, 418, 430, 470, 489, 520, 524, 536, 568, 658, 695, 721, 768, 807, 863, 888, 955, 975, 985, 999, 1093, 1107, 1154, 1162, 1183, 1260, 1286, 1332, 1353, 1360, 1392, 1414, 1457, 1462, 1463, 1465, 1481, 1504, 1524, 1638, 1672, 1765, 3041, 3059, 3062, 3115, 3118, 3134, 3146, 3167, 3180, 3219, 3526, 3694
Zero-point energy: 507.4 kJ/mol
Entropy at 298.15 K (vibrations below 60 cm^-1 counted as 60): 473.1 J/(mol K)
Rotational constants (GHz): 1.764, 0.470, 0.441